# Geometry, calculated (gas phase, Å, at the energy minimum)

19
C7H8N2O2
O -1.1103 0.0355 3.2635
H -1.0388 -1.7489 1.5204
C -1.2426 -0.7962 1.0389
C -0.8112 1.6949 1.5801
N -0.9365 -0.0963 -1.2615
H -2.2871 -0.7586 0.7287
H 1.8755 -0.1012 -3.1319
C -1.0460 0.2969 2.0852
C 1.2213 -0.2449 -2.2875
O 2.9750 -1.1260 -0.9798
H 0.1855 1.7549 1.1398
C -0.3807 -0.6166 -0.1724
H -1.5225 1.9387 0.7913
H -0.8873 2.3989 2.4023
C 1.6866 -0.7821 -1.0871
H 3.0924 -1.4688 -0.0853
C -0.1160 0.0818 -2.3100
N 0.9078 -0.9677 -0.0363
H -0.5650 0.5054 -3.1985

Structure: CC(=O)Cc1nccc(O)n1